Computed proton affinities (isolated molecules, 298.15 K, machine-learned potential, ±1.9 kJ/mol):

C=CCN=CC[N+](=O)[O-]:

ion formed: atom, proton affinity (kJ/mol)
C=CC[NH+]=CC[N+](=O)[O-]: N, 901.7

CC(=O)C1CN1C(=O)O:

CC(=O)C1CN1C(O)=[OH+]: O, 859.7
CC(=[OH+])C1CN1C(=O)O: O, 836.8

C1=CC1C1CO1:

C1=CC1C1C[OH+]1: O, 822.5

CC(=O)c1cc[nH]n1:

CC(=O)c1cc[nH][nH+]1: N, 882.7
CC(=[OH+])c1cc[nH]n1: O, 871.6

C#CCSCC(C)C:

C#CC[SH+]CC(C)C: S, 845.1

CCCC(C)(C)C#N:

CCCC(C)(C)C#[NH+]: N, 817.6

COc1cncc(F)c1:

COc1c[nH+]cc(F)c1: N, 919.5
C[OH+]c1cncc(F)c1: O, 738.1

OCC1CCC1:

[OH2+]CC1CCC1: O, 792.4